# Calculated reaction thermochemistry (gas phase, 298.15 K, ±3 kJ/mol)

reaction	heat of reaction (kJ/mol)	Gibbs energy of reaction (kJ/mol)
C=CC(S(C)=O)C(C)(C)C + Br = CS(=O)C(CCBr)C(C)(C)C	-68	-21
C=CC(S(C)=O)C(C)(C)C + C=CC=C = CS(=O)C(C1CC=CCC1)C(C)(C)C	-139	-73
C=CC(S(C)=O)C(F)(F)F + ClCl = C=CC(Cl)(S(C)=O)C(F)(F)F + Cl	-101	-98
C=CC(S(C)=O)C(F)(F)F + C=CC=C = CS(=O)C(C1CC=CCC1)C(F)(F)F	-159	-96
C=CC([N+](=O)[O-])S(C)=O + C = C=C + CC([N+](=O)[O-])S(C)=O	13	10
C=CC([N+](=O)[O-])S(C)=O + BrBr = CS(=O)C(C(Br)CBr)[N+](=O)[O-]	-109	-57
C=CC(c1ccc(F)cc1)S(C)=O + Br = CC(Br)C(c1ccc(F)cc1)S(C)=O	-78	-30
C=CC(c1ccc(F)cc1)S(C)=O + O[N+](=O)[O-] = C=CC(c1ccc(F)c([N+](=O)[O-])c1)S(C)=O + O	-96	-90